# Conformers, computed (gas phase, atoms numbered as in the SMILES, hydrogens last, from a machine-learned potential, ±0.4 kJ/mol)

## N[C@H]1C=C(c2ccco2)C1

conformer: shape | relative energy (kJ/mol)
1: H11-N1-C2-C3 -173°; C3-C4-C5-C6 -180° | 0.0
2: H11-N1-C2-C3 -54°; C3-C4-C5-C6 0° | 3.9
3: H11-N1-C2-C3 67°; C3-C4-C5-C6 179° | 6.3
4: H11-N1-C2-C3 66°; C3-C4-C5-C6 1° | 10.5

## N[C@H]1C=CC1

conformer: shape; relative energy (kJ/mol)
1: H6-N1-C2-C3 -54°; 0.0
2: H6-N1-C2-C3 -175°; 6.3